Tautomeric equilibria, calculated (isolated molecules, 298.15 K, ±1.5 kJ/mol)

{"tautomer_a": "O=Cc1cc(S)on1", "tautomer_b": "O=CC1=NOC(=S)C1", "delta_h_a_to_b_kj_per_mol": 30.9, "delta_g_a_to_b_kj_per_mol": 34.7}
{"tautomer_a": "O=Cc1cc(S)on1", "tautomer_b": "O=Cc1cc(=S)o[nH]1", "delta_h_a_to_b_kj_per_mol": 46.2, "delta_g_a_to_b_kj_per_mol": 51.0}
{"tautomer_a": "CC1CC(Cl)C(=O)O1", "tautomer_b": "CC1CC(Cl)=C(O)O1", "delta_h_a_to_b_kj_per_mol": 97.1, "delta_g_a_to_b_kj_per_mol": 94.8}
{"tautomer_a": "SC=COCCCl", "tautomer_b": "S=CCOCCCl", "delta_h_a_to_b_kj_per_mol": 24.2, "delta_g_a_to_b_kj_per_mol": 23.3}
{"tautomer_a": "CSC(O)C(=O)CO", "tautomer_b": "CSC(O)C(O)C=O", "delta_h_a_to_b_kj_per_mol": 13.9, "delta_g_a_to_b_kj_per_mol": 13.0}
{"tautomer_a": "CSC(O)C(=O)CO", "tautomer_b": "CSC(O)C(O)=CO", "delta_h_a_to_b_kj_per_mol": 34.3, "delta_g_a_to_b_kj_per_mol": 33.4}
{"tautomer_a": "CSC(O)C(=O)CO", "tautomer_b": "CSC(=O)C(O)CO", "delta_h_a_to_b_kj_per_mol": -31.8, "delta_g_a_to_b_kj_per_mol": -32.4}
{"tautomer_a": "CSC(O)C(=O)CO", "tautomer_b": "CSC(O)=C(O)CO", "delta_h_a_to_b_kj_per_mol": 37.7, "delta_g_a_to_b_kj_per_mol": 35.1}
{"tautomer_a": "NCOC[N+](=O)[O-]", "tautomer_b": "NCOC=[N+]([O-])O", "delta_h_a_to_b_kj_per_mol": 50.4, "delta_g_a_to_b_kj_per_mol": 51.7}
{"tautomer_a": "O=[N+]([O-])CCCCCF", "tautomer_b": "[O-][N+](O)=CCCCCF", "delta_h_a_to_b_kj_per_mol": 48.1, "delta_g_a_to_b_kj_per_mol": 44.9}
{"tautomer_a": "C=CCC(=C=O)C(N)=O", "tautomer_b": "C=CCC(=C=O)C(=N)O", "delta_h_a_to_b_kj_per_mol": 47.3, "delta_g_a_to_b_kj_per_mol": 47.3}
{"tautomer_a": "CC(C)(C)CC(=O)Br", "tautomer_b": "CC(C)(C)C=C(O)Br", "delta_h_a_to_b_kj_per_mol": 88.0, "delta_g_a_to_b_kj_per_mol": 85.2}